Conformers of CC(C)c1nnnn1[C@H](O)COc1cccc2n[nH]cc12, computed (isolated molecules, atoms numbered as in the SMILES, hydrogens last, ±0.4 kJ/mol):

{"conformer": "1", "shape": "C1-C2-C4-N5 -102°; N7-N8-C9-O10 64°; N8-C9-O10-H30 -56°; N8-C9-C11-O12 -45°; C9-C11-O12-C13 -60°", "energy_above_the_lowest_kj_per_mol": 0.0}
{"conformer": "2", "shape": "C1-C2-C4-N5 26°; N7-N8-C9-O10 -172°; N8-C9-O10-H30 -91°; N8-C9-C11-O12 82°; C9-C11-O12-C13 -97°", "energy_above_the_lowest_kj_per_mol": 13.6}
{"conformer": "3", "shape": "C1-C2-C4-N5 94°; N7-N8-C9-O10 94°; N8-C9-O10-H30 -163°; N8-C9-C11-O12 180°; C9-C11-O12-C13 -176°", "energy_above_the_lowest_kj_per_mol": 15.2}
{"conformer": "4", "shape": "C1-C2-C4-N5 -89°; N7-N8-C9-O10 37°; N8-C9-O10-H30 -59°; N8-C9-C11-O12 60°; C9-C11-O12-C13 -174°", "energy_above_the_lowest_kj_per_mol": 16.6}
{"conformer": "5", "shape": "C1-C2-C4-N5 118°; N7-N8-C9-O10 63°; N8-C9-O10-H30 -62°; N8-C9-C11-O12 -173°; C9-C11-O12-C13 179°", "energy_above_the_lowest_kj_per_mol": 19.9}